**Isomers (calculated, isolated molecules, 298.15 K)**

**C10H8N2O2 (±3 kJ/mol)**

{"isomer": "N#CCC(=O)/C=C(\\O)c1ccncc1", "delta_h_relative_to_the_lowest_isomer_listed_kj_per_mol": 0}
{"isomer": "N#C/C(O)=C/C(=O)Cc1ccncc1", "delta_h_relative_to_the_lowest_isomer_listed_kj_per_mol": 32}
{"isomer": "N#CCC(=O)C(=O)Cc1ccncc1", "delta_h_relative_to_the_lowest_isomer_listed_kj_per_mol": 37}

**C12H15N (±1 kJ/mol)**

{"isomer": "NC/C=C(\\c1ccccc1)C1CC1", "delta_h_relative_to_the_lowest_isomer_listed_kj_per_mol": 0}
{"isomer": "NC/C=C(/c1ccccc1)C1CC1", "delta_h_relative_to_the_lowest_isomer_listed_kj_per_mol": 4}

**C16H27NO (±1.2 kJ/mol)**

{"isomer": "O=C(N[C@@]12CCCC[C@@H]1CCC2)C1CCCCC1", "delta_h_relative_to_the_lowest_isomer_listed_kj_per_mol": 0}
{"isomer": "O=C(N[C@@]12CCCC[C@H]1CCC2)C1CCCCC1", "delta_h_relative_to_the_lowest_isomer_listed_kj_per_mol": 2}

**C7H11NO (±0.8 kJ/mol)**

{"isomer": "C=C/C=C\\OCC(=C)N", "delta_h_relative_to_the_lowest_isomer_listed_kj_per_mol": 1}
{"isomer": "C=C/C=C/OCC(=C)N", "delta_h_relative_to_the_lowest_isomer_listed_kj_per_mol": 0}

**C5H13NOSi (±0.8 kJ/mol)**

{"isomer": "C/C(=N\\O)[Si](C)(C)C", "delta_h_relative_to_the_lowest_isomer_listed_kj_per_mol": 0}
{"isomer": "C/C(=N/O)[Si](C)(C)C", "delta_h_relative_to_the_lowest_isomer_listed_kj_per_mol": 4}

**C10H16 (±0.8 kJ/mol)**

{"isomer": "CC#C/C=C(\\C)C(C)(C)C", "delta_h_relative_to_the_lowest_isomer_listed_kj_per_mol": 0}
{"isomer": "CC#C/C=C(/C)C(C)(C)C", "delta_h_relative_to_the_lowest_isomer_listed_kj_per_mol": 11}

**C14H24N4OSi (±1.3 kJ/mol)**

{"isomer": "C[Si](C)(C)[C@@H]1CCC[C@H](C(=O)Nc2ccncn2)NC1", "delta_h_relative_to_the_lowest_isomer_listed_kj_per_mol": 0}
{"isomer": "C[Si](C)(C)[C@@H]1CCC[C@@H](C(=O)Nc2ccncn2)NC1", "delta_h_relative_to_the_lowest_isomer_listed_kj_per_mol": 4}

**C8H9F3O4 (±1 kJ/mol)**

{"isomer": "C=C(CO/C=C/OC(F)(F)F)C(=O)OC", "delta_h_relative_to_the_lowest_isomer_listed_kj_per_mol": 2}
{"isomer": "C=C(CO/C=C\\OC(F)(F)F)C(=O)OC", "delta_h_relative_to_the_lowest_isomer_listed_kj_per_mol": 0}